## Calculated geometry and vibrations (gas phase, Å, at the energy minimum)

### CS[C@@H]1[C@@H]2CCN[C@@H]2O[C@H]1NC(C)=O, C9H16N2O2S

30
CS[C@@H]1[C@@H]2CCN[C@@H]2O[C@H]1NC(C)=O
H -1.0942 3.7640 -0.5523
H -0.9941 -0.5403 -3.4731
H 1.0434 0.6533 0.4646
H -1.7638 2.1042 -2.1179
H 2.0810 -2.7423 3.1262
H 3.4506 -2.6647 2.0122
C -0.3439 -1.3730 -3.2122
N -1.9253 2.2432 0.6451
C 0.3327 -0.1468 0.6792
S 0.8128 -0.9096 -1.9124
H 0.2491 -1.6459 -4.0814
C -0.9988 1.7580 -1.4256
H -1.8814 2.6376 1.5746
H -2.3118 0.0158 -1.3047
C -0.8871 2.7373 -0.2579
H -0.8552 -1.5849 -0.3524
H 0.5941 -2.0275 1.5521
C -1.4525 0.4314 -0.7845
H 3.4887 -1.7224 3.5048
N 1.0611 -1.1583 1.3618
H -0.0641 1.6479 -1.9715
H -0.9421 -2.2303 -2.9089
H 0.1130 2.7039 0.1876
H -2.7205 0.3682 1.0612
O 2.8209 0.1662 1.9114
C 2.2567 -0.9065 1.9829
O -0.7354 0.3245 1.4952
C -0.3689 -0.6318 -0.5838
C -1.8110 0.8173 0.6685
C 2.8459 -2.0884 2.7114

Vibrational wavenumbers, cm⁻¹: 22, 31, 50, 52, 56, 74, 147, 180, 200, 216, 235, 252, 311, 382, 418, 441, 446, 544, 571, 577, 615, 639, 682, 742, 782, 810, 854, 875, 889, 935, 956, 962, 976, 983, 1003, 1018, 1026, 1038, 1059, 1065, 1110, 1148, 1159, 1185, 1212, 1224, 1240, 1264, 1276, 1292, 1306, 1337, 1347, 1358, 1365, 1379, 1395, 1404, 1418, 1456, 1477, 1478, 1491, 1497, 1498, 1538, 1552, 1768, 3004, 3016, 3040, 3055, 3071, 3078, 3096, 3102, 3108, 3124, 3127, 3130, 3146, 3168, 3555, 3637
Zero-point energy: 668 kJ/mol
Entropy at 298.15 K (vibrations below 60 cm^-1 counted as 60): 517.7 J/(mol K)
Rotational constants (GHz): 0.773, 0.489, 0.352

### CS[C@@H]1[C@@H]2CCN[C@H]2O[C@@H]1NC(C)=O, C9H16N2O2S

30
CS[C@@H]1[C@@H]2CCN[C@H]2O[C@@H]1NC(C)=O
S -0.8456 -2.0275 0.5437
O 1.3226 -1.2011 -3.7593
H 1.8543 0.4045 -0.2573
H -1.7984 0.5182 -0.3724
C -0.5268 0.5855 1.3705
C 0.3905 -3.3401 0.4951
H 1.0767 -3.2007 -0.3360
H -2.4771 -0.0848 2.0121
N -1.6529 2.4153 0.5553
H -1.5183 0.5847 3.3355
C 2.5743 0.5534 -2.7196
C -1.0629 1.1879 0.1020
C -1.7376 0.6715 2.2743
N 0.8827 -0.8199 -1.5837
C -2.2324 2.0972 1.8980
H 0.2170 1.3063 1.7245
C 0.2389 -0.6040 0.8201
C 1.5486 -0.5502 -2.7592
H -3.3207 2.1477 1.8841
H 0.9389 -3.3732 1.4343
H 3.3525 0.3311 -1.9897
H -1.8748 2.8286 2.6219
O 0.0709 1.2616 -0.7414
H 1.0467 -0.9384 1.4686
H -2.3656 2.7515 -0.0745
H 2.1061 1.4960 -2.4395
H 0.0821 -1.4280 -1.6958
C 0.8426 0.0648 -0.4716
H -0.1500 -4.2745 0.3654
H 3.0178 0.6367 -3.7052

Vibrational wavenumbers, cm⁻¹: 28, 57, 76, 94, 104, 120, 143, 168, 176, 195, 229, 248, 313, 378, 391, 469, 543, 560, 590, 603, 626, 664, 699, 713, 743, 766, 816, 864, 879, 915, 924, 931, 964, 985, 995, 1017, 1039, 1062, 1063, 1089, 1134, 1158, 1177, 1202, 1213, 1224, 1246, 1268, 1298, 1300, 1321, 1340, 1344, 1361, 1369, 1399, 1410, 1414, 1430, 1461, 1475, 1485, 1491, 1496, 1499, 1508, 1533, 1765, 2928, 3029, 3047, 3051, 3051, 3069, 3084, 3091, 3097, 3125, 3129, 3138, 3152, 3175, 3540, 3567
Zero-point energy: 669 kJ/mol
Entropy at 298.15 K (vibrations below 60 cm^-1 counted as 60): 505.4 J/(mol K)
Rotational constants (GHz): 0.873, 0.456, 0.331

### OCCn1cnnc1N(O)/C=N/O, C5H9N5O3

22
OCCn1cnnc1N(O)/C=N/O
C 0.6254 -2.2722 -0.6442
H 0.7270 -0.5013 -2.7435
C 1.0325 1.1819 2.1398
H 0.4095 2.9349 4.4420
O -1.6049 -1.5087 -2.6767
C 0.1385 -0.1239 -1.9088
H -2.5510 -1.6542 -2.6499
N 0.4502 -0.9234 -0.7384
N 0.3629 2.0227 2.8204
C -1.3299 -0.1804 -2.2593
O 0.9879 2.2804 4.0456
H -1.9214 0.0975 -1.3865
O -0.6948 1.4254 0.5715
C 0.6134 -0.4961 0.5404
H 1.9418 0.6943 2.4625
N 0.9036 -2.6289 0.5816
H 0.4389 0.9000 -1.6982
H 0.5241 -2.9321 -1.4868
H -0.9891 1.7705 1.4343
H -1.5267 0.5321 -3.0644
N 0.5789 0.8625 0.8654
N 0.8833 -1.4810 1.3533

Vibrational wavenumbers, cm⁻¹: 42, 61, 79, 99, 139, 145, 201, 213, 220, 250, 275, 325, 339, 380, 410, 446, 477, 534, 573, 680, 696, 736, 812, 851, 901, 922, 951, 967, 999, 1042, 1070, 1082, 1107, 1180, 1226, 1236, 1265, 1277, 1287, 1323, 1402, 1413, 1452, 1455, 1460, 1484, 1493, 1524, 1564, 1577, 1711, 3028, 3077, 3094, 3142, 3211, 3283, 3589, 3850, 3868
Zero-point energy: 440 kJ/mol
Entropy at 298.15 K (vibrations below 60 cm^-1 counted as 60): 476.3 J/(mol K)
Rotational constants (GHz): 1.550, 0.470, 0.382